Enthalpies of homolysis, calculated (gas phase, 298.15 K, ±2 kJ/mol)

N#CCCS:

bond  radicals formed    enthalpy of homolysis (kJ/mol)
C-C   [C]#N + [CH2]CS    500.2
C-C   [CH2]C#N + [CH2]S  320.5
C-S   [CH2]CC#N + [SH]   315.2
C-H   N#C[CH]CS + [H]    388.3
C-H   N#CC[CH]S + [H]    396.2
S-H   N#CCC[S] + [H]     367.6

N#CCCc1ccco1:

bond  radicals formed          enthalpy of homolysis (kJ/mol)
C-C   [C]#N + [CH2]Cc1ccco1    507.9
C-C   [CH2]C#N + [CH2]c1ccco1  283.9
C-C   [CH2]CC#N + [c]1ccco1    472.7
C-H   N#C[CH]Cc1ccco1 + [H]    393.0
C-H   N#CC[CH]c1ccco1 + [H]    359.7
C-H   N#CCCc1[c]cco1 + [H]     502.6
C-H   N#CCCc1c[c]co1 + [H]     502.6
C-H   N#CCCc1cc[c]o1 + [H]     502.4

N#CCCc1cccs1:

bond  radicals formed          enthalpy of homolysis (kJ/mol)
C-C   [C]#N + [CH2]Cc1cccs1    505.4
C-C   [CH2]C#N + [CH2]c1cccs1  285.0
C-C   [CH2]CC#N + [c]1cccs1    454.2
C-H   N#C[CH]Cc1cccs1 + [H]    391.1
C-H   N#CC[CH]c1cccs1 + [H]    360.3
C-H   N#CCCc1[c]ccs1 + [H]     483.4
C-H   N#CCCc1c[c]cs1 + [H]     483.7
C-H   N#CCCc1cc[c]s1 + [H]     493.0

NC(=O)CCCCO:

bond  radicals formed         enthalpy of homolysis (kJ/mol)
C-N   [NH2] + O=[C]CCCCO      421.8
C-C   N[C]=O + [CH2]CCCO      379.4
C-C   [CH2]C(N)=O + [CH2]CCO  374.3
C-C   [CH2]CC(N)=O + [CH2]CO  387.7
C-C   [CH2]CCC(N)=O + [CH2]O  375.0
C-O   [CH2]CCCC(N)=O + [OH]   406.9
N-H   [NH]C(=O)CCCCO + [H]    474.4
C-H   NC(=O)[CH]CCCO + [H]    389.1
C-H   NC(=O)C[CH]CCO + [H]    413.3
C-H   NC(=O)CC[CH]CO + [H]    416.2
C-H   NC(=O)CCC[CH]O + [H]    391.4
O-H   NC(=O)CCCC[O] + [H]     448.8